A relaxed molecule: computed positions (Å); atoms in the order of the SMILES, hydrogens last

**C=C[C@H](O/C=C/C(C)=O)c1ccc([N+](=O)[O-])cc1**

atom x y z
C1 3.252 -1.873 0.224
C2 2.040 -2.371 0.448
C3 0.760 -1.584 0.433
O4 -0.133 -2.321 -0.409
C5 -1.443 -2.041 -0.312
C6 -2.042 -1.101 0.434
C7 -3.517 -0.990 0.382
C8 -4.114 0.132 1.191
O9 -4.209 -1.745 -0.273
C10 0.929 -0.161 -0.033
C11 1.148 0.849 0.901
C12 1.344 2.161 0.494
C13 1.312 2.437 -0.864
N14 1.509 3.825 -1.306
O15 1.487 4.043 -2.508
O16 1.683 4.673 -0.445
C17 1.096 1.456 -1.817
C18 0.908 0.148 -1.392
H19 3.408 -0.830 -0.012
H20 4.124 -2.509 0.277
H21 1.910 -3.421 0.680
H22 0.338 -1.579 1.444
H23 -2.037 -2.691 -0.939
H24 -1.496 -0.401 1.048
H25 -3.736 1.088 0.824
H26 -5.196 0.109 1.114
H27 -3.811 0.044 2.235
H28 1.163 0.609 1.956
H29 1.512 2.959 1.199
H30 1.078 1.721 -2.862
H31 0.734 -0.636 -2.115

Angles: C1–C2–C3 125°, C2–C3–O4 106°, C2–C3–C10 114°, O4–C3–C10 112°, C3–O4–C5 117°, O4–C5–C6 128°, C5–C6–C7 119°, C6–C7–C8 116°, C6–C7–O9 123°, C8–C7–O9 122°, C3–C10–C11 120°, C3–C10–C18 121°, C11–C10–C18 120°, C10–C11–C12 121°, C11–C12–C13 118°, C12–C13–N14 119°, C12–C13–C17 122°, N14–C13–C17 119°, C13–N14–O15 118°, C13–N14–O16 118°, O15–N14–O16 125°, C13–C17–C18 119°, C10–C18–C17 120°